Geometry, calculated (gas phase, Å, at the energy minimum):

24
C11H10F2O
H 4.0187 0.8235 -1.6432
F 3.8900 -1.6636 -0.9077
H 2.4461 -1.0000 0.2942
H 2.0431 1.9789 -2.1334
H -2.7442 0.3694 3.1007
H -0.1885 2.5421 -2.0120
C -3.2510 -0.9670 1.4986
C -1.1709 0.2452 1.6521
C 3.3263 -0.6319 -0.2140
O 0.4998 -0.0705 -0.0298
H -1.3985 1.6211 -0.9484
H -0.5076 0.9320 2.1579
C -1.5823 -1.2295 -0.2227
C -2.8300 -1.5434 0.3044
H -3.4701 -2.2409 -0.2165
F 4.2447 -0.2592 0.7253
C -0.3912 1.7498 -1.3100
H -4.2196 -1.2157 1.9069
C 0.6220 0.9654 -0.9166
C 1.9761 1.1653 -1.4234
C -2.4213 -0.0754 2.1705
C 3.1094 0.5087 -1.1465
C -0.7685 -0.3389 0.4610
H -1.2323 -1.6653 -1.1476

Structure: C=C(/C=C\C(F)F)Oc1ccccc1

18
C6H8F2OS
H -0.3361 1.7230 -2.3508
C 0.3634 0.4480 0.7945
S -0.7794 0.1792 2.1570
H 1.8443 -0.6030 1.8253
O -0.0840 -0.6540 3.1601
C -0.1462 1.2707 -0.3038
H 0.8436 -0.9726 -1.4730
F 0.2615 -0.5066 -3.3190
C 0.0640 1.0484 -1.6061
H -2.2959 -0.4029 0.3922
H -0.7584 2.1202 -0.0215
C 0.8199 -0.1161 -2.1432
H -1.3129 -1.7971 0.9586
H 2.3675 0.1758 0.2070
C -1.8840 -0.9201 1.2569
C 1.6007 -0.0292 0.9406
F 2.1097 0.2332 -2.4208
H -2.6776 -1.1971 1.9458

Structure: C=C(/C=C\C(F)F)[S@@](C)=O

24
C12H9F2N
C -2.4881 -2.6173 0.4408
H 0.7519 -0.9174 -1.4070
H 2.1729 0.5789 -2.7628
F -3.2158 -2.8195 1.5786
C -0.4916 -0.3630 0.9178
H -2.1014 -0.5619 2.2714
C 1.9875 2.2320 -1.4069
C 0.6416 1.8456 0.5496
H -0.7005 -3.8291 0.7224
N 3.4844 3.8053 -2.8223
C 2.8155 3.1016 -2.1908
H 1.6428 3.6959 0.1256
C -1.5123 0.1018 1.6554
C 1.7428 0.9277 -1.8356
C -0.1645 -1.8002 0.8752
C 0.3762 0.5391 0.1268
H -1.7679 1.1519 1.6603
C 0.9468 0.0906 -1.0676
H 0.8844 -2.0522 0.9835
H 0.2403 2.1944 1.4904
H -2.7457 -1.6364 0.0491
C 1.4356 2.6898 -0.2080
C -1.0352 -2.8004 0.7058
F -2.8997 -3.5572 -0.4517

Structure: C=C(/C=C\C(F)F)c1ccc(C#N)cc1

23
C11H9F3
C 2.2957 1.6653 0.0175
C -1.2280 -1.7165 -2.0545
C 1.6366 2.9644 0.3172
C 1.7211 0.4692 0.1830
H 0.6696 1.4594 2.4471
C -0.4092 -0.8389 -1.3540
C -1.3725 -1.5693 0.7221
H 3.2946 1.7434 -0.3910
H -1.4107 -1.5365 1.8017
H 0.2792 -0.2083 -1.8999
C -2.1093 -2.5059 -1.3408
H 2.2681 -0.4075 -0.1448
C -0.0004 0.8131 1.8992
H -2.8868 -3.1007 0.5577
H -0.9882 0.6489 2.3062
C -2.1968 -2.4522 0.0392
F 2.0742 3.4665 1.5101
C 0.3881 0.2181 0.7602
H 0.5516 2.9104 0.3551
F 1.9890 3.8732 -0.6326
C -0.4758 -0.7432 0.0382
F -2.9002 -3.3615 -2.0061
H -1.1899 -1.7913 -3.1308

Structure: C=C(/C=C\C(F)F)c1ccc(F)cc1

17
C6H7NO3
O -1.6164 0.3066 0.8445
H 2.3616 0.1480 0.6581
H 1.0769 2.2873 -2.1517
H -1.6000 0.4055 -2.7750
C 1.4261 1.8203 -1.2445
H -2.4848 -1.7816 1.8406
H 1.0223 -0.9887 2.2554
H 2.2770 2.2551 -0.7388
N -1.4998 -1.6455 1.9850
H -0.9409 -2.4623 2.1473
O -0.9428 0.9374 -2.3101
C 1.2933 0.0965 0.4877
C 0.8171 0.7376 -0.7451
C 0.5415 -0.5247 1.4039
O -0.5094 -1.1008 -1.4938
C -0.2776 0.0812 -1.5165
C -0.9441 -0.5720 1.3530

Structure: C=C(/C=C\C(N)=O)C(=O)O